## Enthalpies of homolysis (calculated, gas phase, 298.15 K, from a machine-learned potential, ±3 kJ/mol)

### CCC(N)c1ccccc1

| bond | radicals formed | enthalpy of homolysis (kJ/mol) |
| --- | --- | --- |
| C-C | [CH2]C (ethyl radical) + N[CH]c1ccccc1 | 296.8 |
| C-N | CC[CH]c1ccccc1 + [NH2] (amino radical) | 313.6 |
| C-H | CC[C](N)c1ccccc1 + [H] (hydrogen atom) | 340.3 |
| C-C | [CH3] (methyl radical) + [CH2]C(N)c1ccccc1 | 378.8 |
| C-C | CC[CH]N + [c]1ccccc1 (phenyl radical) | 403.7 |
| C-H | C[CH]C(N)c1ccccc1 + [H] (hydrogen atom) | 414.3 |
| N-H | CCC([NH])c1ccccc1 + [H] (hydrogen atom) | 422.1 |
| C-H | [CH2]CC(N)c1ccccc1 + [H] (hydrogen atom) | 424.9 |
| C-H | CCC(N)c1c[c]ccc1 + [H] (hydrogen atom) | 470.6 |
| C-H | CCC(N)c1[c]cccc1 + [H] (hydrogen atom) | 470.8 |
| C-H | CCC(N)c1cc[c]cc1 + [H] (hydrogen atom) | 471.7 |

### CN(C)C(OC(F)(F)F)c1ccccc1

| bond | radicals formed | enthalpy of homolysis (kJ/mol) |
| --- | --- | --- |
| C-N | C[N]C + FC(F)(F)O[CH]c1ccccc1 | 305.7 |
| C-N | [CH3] (methyl radical) + C[N]C(OC(F)(F)F)c1ccccc1 | 348.1 |
| C-O | CN(C)[CH]c1ccccc1 + [O]C(F)(F)F | 368.9 |
| C-H | CN(C)[C](OC(F)(F)F)c1ccccc1 + [H] (hydrogen atom) | 378.3 |
| C-H | [CH2]N(C)C(OC(F)(F)F)c1ccccc1 + [H] (hydrogen atom) | 396.4 |
| C-C | CN(C)[CH]OC(F)(F)F + [c]1ccccc1 (phenyl radical) | 420.7 |
| C-O | CN(C)C([O])c1ccccc1 + F[C](F)F | 439.5 |
| C-H | CN(C)C(OC(F)(F)F)c1c[c]ccc1 + [H] (hydrogen atom) | 471.7 |
| C-H | CN(C)C(OC(F)(F)F)c1cc[c]cc1 + [H] (hydrogen atom) | 472.7 |
| C-H | CN(C)C(OC(F)(F)F)c1[c]cccc1 + [H] (hydrogen atom) | 473.9 |
| C-F | CN(C)C(O[C](F)F)c1ccccc1 + [F] (fluorine atom) | 536.0 |

### COC(=O)C(CC#N)c1ccccc1

| bond | radicals formed | enthalpy of homolysis (kJ/mol) |
| --- | --- | --- |
| C-C | COC(=O)[CH]c1ccccc1 + [CH2]C#N | 279.2 |
| C-C | CO[C]=O + N#CC[CH]c1ccccc1 | 340.6 |
| C-H | COC(=O)[C](CC#N)c1ccccc1 + [H] (hydrogen atom) | 365.3 |
| C-O | [CH3] (methyl radical) + N#CCC(C([O])=O)c1ccccc1 | 375.6 |
| C-H | COC(=O)C([CH]C#N)c1ccccc1 + [H] (hydrogen atom) | 393.3 |
| C-C | COC(=O)[CH]CC#N + [c]1ccccc1 (phenyl radical) | 407.9 |
| C-H | [CH2]OC(=O)C(CC#N)c1ccccc1 + [H] (hydrogen atom) | 417.6 |
| C-O | C[O] (methoxy radical) + N#CCC([C]=O)c1ccccc1 | 424.3 |
| C-H | COC(=O)C(CC#N)c1c[c]ccc1 + [H] (hydrogen atom) | 472.4 |
| C-H | COC(=O)C(CC#N)c1cc[c]cc1 + [H] (hydrogen atom) | 473.2 |
| C-H | COC(=O)C(CC#N)c1[c]cccc1 + [H] (hydrogen atom) | 473.4 |
| C-C | [CH2]C(C(=O)OC)c1ccccc1 + [C]#N | 507.3 |

### COC(=O)C(NC(C)=O)c1ccccc1

| bond | radicals formed | enthalpy of homolysis (kJ/mol) |
| --- | --- | --- |
| C-C | CO[C]=O + CC(=O)N[CH]c1ccccc1 | 317.2 |
| C-N | COC(=O)[CH]c1ccccc1 + CC([NH])=O | 335.3 |
| C-H | COC(=O)[C](NC(C)=O)c1ccccc1 + [H] (hydrogen atom) | 350.8 |
| C-C | COC(=O)[CH]NC(C)=O + [c]1ccccc1 (phenyl radical) | 360.4 |
| C-C | COC(=O)C(N[C]=O)c1ccccc1 + [CH3] (methyl radical) | 372.7 |
| C-O | [CH3] (methyl radical) + CC(=O)NC(C([O])=O)c1ccccc1 | 376.4 |
| C-N | COC(=O)C([NH])c1ccccc1 + C[C]=O (acetyl radical) | 408.4 |
| C-H | [CH2]C(=O)NC(C(=O)OC)c1ccccc1 + [H] (hydrogen atom) | 412.1 |
| C-H | [CH2]OC(=O)C(NC(C)=O)c1ccccc1 + [H] (hydrogen atom) | 417.8 |
| C-O | C[O] (methoxy radical) + CC(=O)NC([C]=O)c1ccccc1 | 426.9 |
| N-H | COC(=O)C([N]C(C)=O)c1ccccc1 + [H] (hydrogen atom) | 456.6 |
| C-H | COC(=O)C(NC(C)=O)c1c[c]ccc1 + [H] (hydrogen atom) | 471.8 |
| C-H | COC(=O)C(NC(C)=O)c1cc[c]cc1 + [H] (hydrogen atom) | 472.2 |
| C-H | COC(=O)C(NC(C)=O)c1[c]cccc1 + [H] (hydrogen atom) | 475.1 |

### COC(=O)C(OC(C)=O)c1ccccc1

| bond | radicals formed | enthalpy of homolysis (kJ/mol) |
| --- | --- | --- |
| C-O | COC(=O)[CH]c1ccccc1 + CC([O])=O | 300.7 |
| C-C | CO[C]=O + CC(=O)O[CH]c1ccccc1 | 328.4 |
| C-H | COC(=O)[C](OC(C)=O)c1ccccc1 + [H] (hydrogen atom) | 358.5 |
| C-O | [CH3] (methyl radical) + CC(=O)OC(C([O])=O)c1ccccc1 | 376.5 |
| C-C | COC(=O)C(O[C]=O)c1ccccc1 + [CH3] (methyl radical) | 401.6 |
| C-C | COC(=O)[CH]OC(C)=O + [c]1ccccc1 (phenyl radical) | 402.2 |
| C-H | [CH2]C(=O)OC(C(=O)OC)c1ccccc1 + [H] (hydrogen atom) | 413.3 |
| C-H | [CH2]OC(=O)C(OC(C)=O)c1ccccc1 + [H] (hydrogen atom) | 418.2 |
| C-O | C[O] (methoxy radical) + CC(=O)OC([C]=O)c1ccccc1 | 421.7 |
| C-O | COC(=O)C([O])c1ccccc1 + C[C]=O (acetyl radical) | 429.2 |
| C-H | COC(=O)C(OC(C)=O)c1c[c]ccc1 + [H] (hydrogen atom) | 472.1 |
| C-H | COC(=O)C(OC(C)=O)c1cc[c]cc1 + [H] (hydrogen atom) | 472.4 |
| C-H | COC(=O)C(OC(C)=O)c1[c]cccc1 + [H] (hydrogen atom) | 474.0 |

### COC(=O)C(c1ccccc1)c1ccc(F)cc1

| bond | radicals formed | enthalpy of homolysis (kJ/mol) |
| --- | --- | --- |
| C-C | CO[C]=O + Fc1ccc([CH]c2ccccc2)cc1 | 309.5 |
| C-H | COC(=O)[C](c1ccccc1)c1ccc(F)cc1 + [H] (hydrogen atom) | 342.3 |
| C-C | COC(=O)[CH]c1ccc(F)cc1 + [c]1ccccc1 (phenyl radical) | 353.9 |
| C-C | COC(=O)[CH]c1ccccc1 + Fc1cc[c]cc1 | 358.4 |
| C-O | [CH3] (methyl radical) + [O]C(=O)C(c1ccccc1)c1ccc(F)cc1 | 367.0 |
| C-H | [CH2]OC(=O)C(c1ccccc1)c1ccc(F)cc1 + [H] (hydrogen atom) | 417.2 |
| C-O | C[O] (methoxy radical) + O=[C]C(c1ccccc1)c1ccc(F)cc1 | 419.5 |
| C-H | COC(=O)C(c1c[c]ccc1)c1ccc(F)cc1 + [H] (hydrogen atom) | 471.2 |
| C-H | COC(=O)C(c1[c]cccc1)c1ccc(F)cc1 + [H] (hydrogen atom) | 472.0 |
| C-H | COC(=O)C(c1[c]cc(F)cc1)c1ccccc1 + [H] (hydrogen atom) | 472.4 |
| C-H | COC(=O)C(c1cc[c]cc1)c1ccc(F)cc1 + [H] (hydrogen atom) | 472.7 |
| C-H | COC(=O)C(c1c[c]c(F)cc1)c1ccccc1 + [H] (hydrogen atom) | 482.0 |
| C-F | COC(=O)C(c1cc[c]cc1)c1ccccc1 + [F] (fluorine atom) | 530.1 |

### COC(=O)C(c1ccccc1)c1cccs1

| bond | radicals formed | enthalpy of homolysis (kJ/mol) |
| --- | --- | --- |
| C-C | CO[C]=O + [CH](c1ccccc1)c1cccs1 | 297.1 |
| C-H | COC(=O)[C](c1ccccc1)c1cccs1 + [H] (hydrogen atom) | 320.1 |
| C-C | COC(=O)[CH]c1cccs1 + [c]1ccccc1 (phenyl radical) | 339.5 |
| C-O | [CH3] (methyl radical) + [O]C(=O)C(c1ccccc1)c1cccs1 | 368.2 |
| C-C | COC(=O)[CH]c1ccccc1 + [c]1cccs1 | 375.7 |
| C-H | [CH2]OC(=O)C(c1ccccc1)c1cccs1 + [H] (hydrogen atom) | 417.4 |
| C-O | C[O] (methoxy radical) + O=[C]C(c1ccccc1)c1cccs1 | 419.2 |
| C-H | COC(=O)C(c1c[c]ccc1)c1cccs1 + [H] (hydrogen atom) | 471.6 |
| C-H | COC(=O)C(c1[c]cccc1)c1cccs1 + [H] (hydrogen atom) | 471.9 |
| C-H | COC(=O)C(c1cc[c]cc1)c1cccs1 + [H] (hydrogen atom) | 472.3 |
| C-H | COC(=O)C(c1ccccc1)c1c[c]cs1 + [H] (hydrogen atom) | 482.2 |
| C-H | COC(=O)C(c1ccccc1)c1[c]ccs1 + [H] (hydrogen atom) | 484.9 |
| C-H | COC(=O)C(c1ccccc1)c1cc[c]s1 + [H] (hydrogen atom) | 491.9 |

### COC(CC#N)c1ccccc1

| bond | radicals formed | enthalpy of homolysis (kJ/mol) |
| --- | --- | --- |
| C-C | CO[CH]c1ccccc1 + [CH2]C#N | 288.3 |
| C-O | C[O] (methoxy radical) + N#CC[CH]c1ccccc1 | 320.3 |
| C-O | [CH3] (methyl radical) + N#CCC([O])c1ccccc1 | 363.8 |
| C-H | CO[C](CC#N)c1ccccc1 + [H] (hydrogen atom) | 371.1 |
| C-H | COC([CH]C#N)c1ccccc1 + [H] (hydrogen atom) | 396.4 |
| C-H | [CH2]OC(CC#N)c1ccccc1 + [H] (hydrogen atom) | 407.8 |
| C-C | CO[CH]CC#N + [c]1ccccc1 (phenyl radical) | 419.3 |
| C-H | COC(CC#N)c1c[c]ccc1 + [H] (hydrogen atom) | 472.7 |
| C-H | COC(CC#N)c1cc[c]cc1 + [H] (hydrogen atom) | 472.8 |
| C-H | COC(CC#N)c1[c]cccc1 + [H] (hydrogen atom) | 473.1 |
| C-C | [CH2]C(OC)c1ccccc1 + [C]#N | 510.7 |